Calculated deprotonation enthalpies (gas phase, 298.15 K, ±2 kJ/mol)

CCC(=O)CC(C)C:

ion formed: atom, deprotonation enthalpy (kJ/mol)
- CCC(=O)[CH-]C(C)C: C, 1530
- C[CH-]C(=O)CC(C)C: C, 1532

CCC(=O)CC=O:

- CCC(=O)[CH-]C=O: C, 1414
- C[CH-]C(=O)CC=O: C, 1492

CCC(=O)CC=[N+]=[N-]:

- CCC(=O)[CH-]C=[N+]=[N-]: C, 1467
- C[CH-]C(=O)CC=[N+]=[N-]: C, 1502

CCC(=O)CCC(C)=O:

- CCC(=O)[CH-]CC(C)=O: C, 1493
- C[CH-]C(=O)CCC(C)=O: C, 1511
- [CH2-]C(=O)CCC(=O)CC: C, 1513
- CCC(=O)C[CH-]C(C)=O: C, 1528

CCC(=O)CCc1ccccc1:

- CCC(=O)[CH-]Cc1ccccc1: C, 1509
- C[CH-]C(=O)CCc1ccccc1: C, 1517

CCC(=O)CN(C)C:

- CCC(=O)[CH-]N(C)C: C, 1526

CCC(=O)COS(C)(=O)=O:

- CCC(=O)[CH-]OS(C)(=O)=O: C, 1450
- C[CH-]C(=O)COS(C)(=O)=O: C, 1456
- [CH2-]S(=O)(=O)OCC(=O)CC: C, 1488

CCC(=O)CS:

- CCC(=O)C[S-]: S, 1440
- CCC(=O)[CH-]S: C, 1489
- C[CH-]C(=O)CS: C, 1497

CCC(=O)Cc1ccc(OC)cc1:

- CCC(=O)[CH-]c1ccc(OC)cc1: C, 1472
- C[CH-]C(=O)Cc1ccc(OC)cc1: C, 1521

CCC(=O)Cc1ccccc1:

- CCC(=O)[CH-]c1ccccc1: C, 1464
- C[CH-]C(=O)Cc1ccccc1: C, 1518

CCC(=O)Cc1ccco1:

- CCC(=O)[CH-]c1ccco1: C, 1477
- C[CH-]C(=O)Cc1ccco1: C, 1515

CCCC(=O)CC:

- CC[CH-]C(=O)CC: C, 1534
- C[CH-]C(=O)CCC: C, 1536